# Conformers, computed (isolated molecules, atoms numbered as in the SMILES, hydrogens last, from a machine-learned potential, ±0.004 eV)

## Cc1ncc(/C(=C/[C@@H]2C[C@H](N)C[C@H]2NN)N(C)C)cn1

conformer: shape, ΔE (eV)
1: C4-C5-C6-C7 46°; C6-C7-C8-C9 -129°; C9-C10-N11-H30 66°; C12-C13-N14-N15 -176°; C13-N14-N15-H36 -77°, 0.000
2: C4-C5-C6-C7 47°; C6-C7-C8-C9 -131°; C9-C10-N11-H30 -64°; C12-C13-N14-N15 171°; C13-N14-N15-H36 83°, 0.044
3: C4-C5-C6-C7 40°; C6-C7-C8-C9 -114°; C9-C10-N11-H30 57°; C12-C13-N14-N15 -160°; C13-N14-N15-H36 -153°, 0.078
4: C4-C5-C6-C7 134°; C6-C7-C8-C9 -119°; C9-C10-N11-H30 -57°; C12-C13-N14-N15 64°; C13-N14-N15-H36 28°, 0.112
5: C4-C5-C6-C7 39°; C6-C7-C8-C9 -117°; C9-C10-N11-H30 58°; C12-C13-N14-N15 -163°; C13-N14-N15-H36 -72°, 0.131

## CC(C)(C)/C=C(/F)C1CC1

1: C1-C2-C5-C6 98°; C5-C6-C8-C9 -136°, 0.000
2: C1-C2-C5-C6 139°; C5-C6-C8-C9 85°, 0.005